# Reaction enthalpies from bond strengths, calculated (isolated molecules, 298.15 K, bond dissociation enthalpies in kJ/mol, ±2 kJ/mol)

CC(=O)c1ccnc(C(C)C)n1 + ClCl → Cl + CC(=O)c1cc(Cl)nc(C(C)C)n1
Broken: H-C in CC(=O)c1ccnc(C(C)C)n1 445.8, Cl-Cl in ClCl 242.0
Formed: H-Cl in Cl 431.1, C-Cl in CC(=O)c1cc(Cl)nc(C(C)C)n1 385.3
ΔH = 687.8 - 816.4 = -128.6 kJ/mol